Reaction enthalpies from bond strengths (computed, gas phase, 298.15 K, bond dissociation enthalpies in kcal/mol, ±0.5 kcal/mol)

CC(C)CSCC(C)C + bromine (BrBr) → CC(C)CSCC(C)CBr + hydrogen bromide (Br)
Broken: C-H in CC(C)CSCC(C)C 101.7, Br-Br in bromine (BrBr) 46.0
Formed: C-Br in CC(C)CSCC(C)CBr 71.6, H-Br in hydrogen bromide (Br) 87.2
ΔH = 147.7 - 158.8 = -11.1 kcal/mol